Reaction enthalpies from bond strengths, calculated (isolated molecules, 298.15 K, bond dissociation enthalpies in kcal/mol, from a machine-learned potential, ±0.5 kcal/mol):

C=CN1CCN(C=C)CC1 + OO → C=CO + C=CN1CCN(O)CC1
Broken: C-N in C=CN1CCN(C=C)CC1 97.3, O-O in OO 50.1
Formed: C-O in C=CO 109.7, N-O in C=CN1CCN(O)CC1 63.7
ΔH = 147.4 - 173.4 = -26.0 kcal/mol